# Proton affinities (computed, gas phase, 298.15 K, from a machine-learned potential, ±2 kJ/mol)

## NCc1cc(C=O)cc(F)n1

| ion formed | atom | proton affinity (kJ/mol) |
| --- | --- | --- |
| [NH3+]Cc1cc(C=O)cc(F)n1 | N | 919.1 |
| NCc1cc(C=O)cc(F)[nH+]1 | N | 913.2 |
| NCc1cc(C=[OH+])cc(F)n1 | O | 792.2 |

## NCc1cc(CN)nc(Cc2ccccc2)c1

| ion formed | atom | proton affinity (kJ/mol) |
| --- | --- | --- |
| NCc1cc(CN)[nH+]c(Cc2ccccc2)c1 | N | 1025.7 |
| NCc1cc(C[NH3+])nc(Cc2ccccc2)c1 | N | 987.9 |
| NCc1cc(C[NH3+])cc(Cc2ccccc2)n1 | N | 924.8 |

## NCc1cc(CO)cc(N)n1

| ion formed | atom | proton affinity (kJ/mol) |
| --- | --- | --- |
| NCc1cc(CO)cc(N)[nH+]1 | N | 1002.3 |
| Nc1cc(CO)cc(C[NH3+])n1 | N | 972.3 |
| NCc1cc(CO)cc([NH3+])n1 | N | 900.0 |
| NCc1cc(C[OH2+])cc(N)n1 | O | 801.6 |